Calculated tautomeric equilibria (isolated molecules, 298.15 K, machine-learned potential, ±0.7 kcal/mol)

tautomer A: tautomer B; ΔH (A to B) (kcal/mol); ΔG (A to B) (kcal/mol)
- NC(=O)c1ccc(-c2ccccc2)nn1: N=C(O)c1ccc(-c2ccccc2)nn1; 11.7; 12.3